# Computed dissociation curves (isolated molecules, molecules kept rigid in the shapes that they have in contact, zero with the same shapes far apart, machine-learned potential, ±0.1 kcal/mol)

## NC(=S)CS and C1CO1, H···O

distance (Å)  energy (kcal/mol)
1.45          -3.4
1.65          -8.7
1.85          -9.9
2.05          -9.3
2.25          -8.1
2.55          -6.2
2.85          -4.6
3.35          -2.8
3.85          -1.8
4.85          -0.8
5.85          -0.4
7.85          -0.2

## [C-]#[N+]CCF and O, N···O

distance (Å)  energy (kcal/mol)
2.60          -2.9
2.80          -5.1
3.00          -5.5
3.20          -5.3
3.40          -4.7
3.70          -3.8
4.00          -3.0
4.50          -2.0
5.00          -1.4
6.00          -0.7
7.00          -0.4
9.00          -0.2